## Conformers (calculated, isolated molecules, atoms numbered as in the SMILES, hydrogens last, ±0.1 kcal/mol)

### COC(=O)[C@@H]1[C@H](/C=N/c2ccccc2)CCC[C@@H]1NN

conformer: shape, relative energy (kcal/mol)
1: C1-O2-C3-O4 5°; O2-C3-C5-C6 -135°; C5-C6-C7-N8 107°; C7-N8-C9-C10 135°; C17-C18-N19-N20 167°; C3 on C5 axial; C7 on C6 equatorial; N19 on C18 equatorial, 0.00
2: C1-O2-C3-O4 -9°; O2-C3-C5-C6 -62°; C5-C6-C7-N8 67°; C7-N8-C9-C10 131°; C17-C18-N19-N20 69°; C3 on C5 equatorial; C7 on C6 axial; N19 on C18 axial; hydrogen bond N19-H···O4 2.16 Å, 0.12
3: C1-O2-C3-O4 -4°; O2-C3-C5-C6 55°; C5-C6-C7-N8 112°; C7-N8-C9-C10 49°; C17-C18-N19-N20 169°; C3 on C5 axial; C7 on C6 equatorial; N19 on C18 equatorial, 1.19
4: C1-O2-C3-O4 2°; O2-C3-C5-C6 -119°; C5-C6-C7-N8 110°; C7-N8-C9-C10 48°; C17-C18-N19-N20 164°; C3 on C5 axial; C7 on C6 equatorial; N19 on C18 equatorial, 1.33
5: C1-O2-C3-O4 -3°; O2-C3-C5-C6 55°; C5-C6-C7-N8 111°; C7-N8-C9-C10 135°; C17-C18-N19-N20 72°; C3 on C5 axial; C7 on C6 equatorial; N19 on C18 equatorial, 3.47

### COC(=O)[C@@H]1[C@@H](C=O)C(F)(F)[C@@H](S)C[C@@]1(F)OCN

1: C1-O2-C3-O4 -2°; O2-C3-C5-C6 -145°; C5-C6-C7-O8 -3°; C9-C12-S13-H27 67°; C14-C15-O17-C18 -152°; C3 on C5 equatorial; C7 on C6 equatorial; F10 on C9 equatorial; F11 on C9 axial; S13 on C12 equatorial; F16 on C15 axial; O17 on C15 equatorial, 0.00
2: C1-O2-C3-O4 -1°; O2-C3-C5-C6 -144°; C5-C6-C7-O8 -4°; C9-C12-S13-H27 -64°; C14-C15-O17-C18 -152°; C3 on C5 equatorial; C7 on C6 equatorial; F10 on C9 equatorial; F11 on C9 axial; S13 on C12 equatorial; F16 on C15 axial; O17 on C15 equatorial, 0.41
3: C1-O2-C3-O4 3°; O2-C3-C5-C6 35°; C5-C6-C7-O8 -7°; C9-C12-S13-H27 67°; C14-C15-O17-C18 -72°; C3 on C5 equatorial; C7 on C6 equatorial; F10 on C9 axial; F11 on C9 equatorial; S13 on C12 equatorial; F16 on C15 axial; O17 on C15 equatorial, 0.93
4: C1-O2-C3-O4 -1°; O2-C3-C5-C6 -144°; C5-C6-C7-O8 -2°; C9-C12-S13-H27 -64°; C14-C15-O17-C18 -54°; C3 on C5 equatorial; C7 on C6 equatorial; F10 on C9 equatorial; F11 on C9 axial; S13 on C12 equatorial; F16 on C15 axial; O17 on C15 equatorial, 2.05
5: C1-O2-C3-O4 2°; O2-C3-C5-C6 29°; C5-C6-C7-O8 -3°; C9-C12-S13-H27 -65°; C14-C15-O17-C18 63°; C3 on C5 equatorial; C7 on C6 equatorial; F10 on C9 equatorial; F11 on C9 axial; S13 on C12 equatorial; F16 on C15 axial; O17 on C15 equatorial, 2.12

### COC(=O)[C@@H]1[C@@H](C=O)C(F)(F)[C@H](S)C[C@@]1(F)OCN

1: C1-O2-C3-O4 2°; O2-C3-C5-C6 33°; C5-C6-C7-O8 -4°; C9-C12-S13-H27 76°; C14-C15-O17-C18 -55°; C3 on C5 equatorial; C7 on C6 equatorial; F10 on C9 equatorial; F11 on C9 axial; S13 on C12 axial; F16 on C15 axial; O17 on C15 equatorial, 0.00
2: C1-O2-C3-O4 1°; O2-C3-C5-C6 29°; C5-C6-C7-O8 -2°; C9-C12-S13-H27 75°; C14-C15-O17-C18 65°; C3 on C5 equatorial; C7 on C6 equatorial; F10 on C9 equatorial; F11 on C9 axial; S13 on C12 axial; F16 on C15 axial; O17 on C15 equatorial; hydrogen bond N19-H···O4 2.29 Å, 0.99
3: C1-O2-C3-O4 -1°; O2-C3-C5-C6 -145°; C5-C6-C7-O8 -1°; C9-C12-S13-H27 -84°; C14-C15-O17-C18 -57°; C3 on C5 equatorial; C7 on C6 equatorial; F10 on C9 equatorial; F11 on C9 axial; S13 on C12 axial; F16 on C15 axial; O17 on C15 equatorial, 1.45
4: C1-O2-C3-O4 -4°; O2-C3-C5-C6 -103°; C5-C6-C7-O8 -84°; C9-C12-S13-H27 -83°; C14-C15-O17-C18 -78°; C3 on C5 equatorial; C7 on C6 equatorial; F10 on C9 equatorial; F11 on C9 axial; S13 on C12 axial; F16 on C15 axial; O17 on C15 equatorial, 2.19
5: C1-O2-C3-O4 -1°; O2-C3-C5-C6 35°; C5-C6-C7-O8 -120°; C9-C12-S13-H27 74°; C14-C15-O17-C18 63°; C3 on C5 equatorial; C7 on C6 equatorial; F10 on C9 equatorial; F11 on C9 axial; S13 on C12 axial; F16 on C15 axial; O17 on C15 equatorial; hydrogen bond N19-H···O4 2.28 Å, 4.03

### COC(=O)[C@@H]1[C@H](C=O)C(F)(F)[C@@H](S)C[C@@]1(F)OCN

1: C1-O2-C3-O4 2°; O2-C3-C5-C6 -124°; C5-C6-C7-O8 -120°; C9-C12-S13-H27 -70°; C14-C15-O17-C18 -73°; C3 on C5 equatorial; C7 on C6 axial; F10 on C9 equatorial; F11 on C9 axial; S13 on C12 equatorial; F16 on C15 axial; O17 on C15 equatorial, 0.00
2: C1-O2-C3-O4 4°; O2-C3-C5-C6 101°; C5-C6-C7-O8 69°; C9-C12-S13-H27 -63°; C14-C15-O17-C18 -75°; C3 on C5 equatorial; C7 on C6 axial; F10 on C9 equatorial; F11 on C9 axial; S13 on C12 equatorial; F16 on C15 axial; O17 on C15 equatorial, 1.01
3: C1-O2-C3-O4 1°; O2-C3-C5-C6 70°; C5-C6-C7-O8 112°; C9-C12-S13-H27 64°; C14-C15-O17-C18 -54°; C3 on C5 equatorial; C7 on C6 axial; F10 on C9 axial; F11 on C9 equatorial; S13 on C12 equatorial; F16 on C15 axial; O17 on C15 equatorial, 1.03
4: C1-O2-C3-O4 -6°; O2-C3-C5-C6 -68°; C5-C6-C7-O8 72°; C9-C12-S13-H27 -142°; C14-C15-O17-C18 -59°; C3 on C5 equatorial; C7 on C6 axial; F10 on C9 axial; F11 on C9 equatorial; S13 on C12 equatorial; F16 on C15 axial; O17 on C15 equatorial, 2.42

### COC(=O)[C@@H]1[C@@H](C[C@@H]2NCC[C@@H]3C[C@]34CCCC[C@@H]24)CN[C@H]1C

1: C1-O2-C3-O4 0°; O2-C3-C5-C6 -115°; C5-C6-C7-C8 -63°; C6-C7-C8-N9 -61°; C13 on C14 axial; C12 on C14 equatorial; C8 on C19 equatorial, 0.00
2: C1-O2-C3-O4 1°; O2-C3-C5-C6 -123°; C5-C6-C7-C8 -61°; C6-C7-C8-N9 -59°; C13 on C14 axial; C12 on C14 equatorial; C8 on C19 equatorial, 0.05
3: C1-O2-C3-O4 5°; O2-C3-C5-C6 44°; C5-C6-C7-C8 -77°; C6-C7-C8-N9 62°; C13 on C14 axial; C12 on C14 equatorial; C8 on C19 equatorial, 1.64
4: C1-O2-C3-O4 1°; O2-C3-C5-C6 -140°; C5-C6-C7-C8 -162°; C6-C7-C8-N9 -61°; C13 on C14 axial; C12 on C14 equatorial; C8 on C19 equatorial, 2.36
5: C1-O2-C3-O4 2°; O2-C3-C5-C6 -151°; C5-C6-C7-C8 -75°; C6-C7-C8-N9 75°, 2.84

### COC(=O)[C@@H]1[C@@H](C[C@@H]2NCC[C@@H]3C[C@]34CCCC[C@H]24)CN[C@@H]1C

1: C1-O2-C3-O4 1°; O2-C3-C5-C6 -148°; C5-C6-C7-C8 -57°; C6-C7-C8-N9 -61°; C13 on C14 axial; C12 on C14 equatorial; C8 on C19 axial, 0.00
2: C1-O2-C3-O4 1°; O2-C3-C5-C6 54°; C5-C6-C7-C8 -62°; C6-C7-C8-N9 -56°; C13 on C14 axial; C12 on C14 equatorial; C8 on C19 axial, 1.82
3: C1-O2-C3-O4 1°; O2-C3-C5-C6 -143°; C5-C6-C7-C8 -179°; C6-C7-C8-N9 -174°, 2.31
4: C1-O2-C3-O4 1°; O2-C3-C5-C6 -142°; C5-C6-C7-C8 -166°; C6-C7-C8-N9 -70°; C13 on C14 axial; C12 on C14 equatorial; C8 on C19 axial, 2.78
5: C1-O2-C3-O4 1°; O2-C3-C5-C6 -148°; C5-C6-C7-C8 -171°; C6-C7-C8-N9 -66°; C13 on C14 axial; C12 on C14 equatorial; C8 on C19 axial, 3.62